# Reaction enthalpies from bond strengths, computed (isolated molecules, 298.15 K, bond dissociation enthalpies in kJ/mol, from a machine-learned potential, ±2 kJ/mol)

C=CC1CCNC1 + chlorine (ClCl) -> ClC1CCNC1 + vinyl chloride (C=CCl); broken C-C in C=CC1CCNC1 409.6, Cl-Cl in chlorine (ClCl) 242.0; formed C-Cl in ClC1CCNC1 346.4, C-Cl in vinyl chloride (C=CCl) 396.0; ΔH 651.6 - 742.4 = -90.8 kJ/mol

CCc1cc2cccc(S)c2[nH]1 + chloromethane (CCl) -> Cc1cc2cccc(S)c2[nH]1 + chloroethane (CCCl); broken C-C in CCc1cc2cccc(S)c2[nH]1 461.6, C-Cl in chloromethane (CCl) 349.7; formed C-C in Cc1cc2cccc(S)c2[nH]1 467.1, C-Cl in chloroethane (CCCl) 354.2; ΔH 811.3 - 821.3 = -10.0 kJ/mol

C=CCCC(Br)c1cccs1 + hydrogen peroxide (OO) -> water (O) + C=C(O)CCC(Br)c1cccs1; broken H-C in C=CCCC(Br)c1cccs1 451.6, O-O in hydrogen peroxide (OO) 209.5; formed H-O in water (O) 496.4, C-O in C=C(O)CCC(Br)c1cccs1 460.3; ΔH 661.1 - 956.7 = -295.6 kJ/mol

COc1cc(C=O)on1 + ammonia (N) -> CON + O=Cc1ccno1; broken O-C in COc1cc(C=O)on1 456.0, N-H in ammonia (N) 448.6; formed O-N in CON 231.3, C-H in O=Cc1ccno1 493.0; ΔH 904.6 - 724.3 = 180.3 kJ/mol